Proton affinities of CC[SiH2]OC, calculated (isolated molecules, 298.15 K, ±1.7 kJ/mol)

ion formed	atom	proton affinity (kJ/mol)
CC[SiH2][OH+]C	O	809.0